Computed geometry and vibrations (gas phase, Å, at the energy minimum):

**NC[C@H]1CCN[C@H]2[C@@H]1ON[C@H]2S, C7H15N3OS**

Vibrational wavenumbers, cm⁻¹: 28, 83, 147, 158, 184, 247, 254, 293, 302, 330, 347, 381, 426, 436, 469, 504, 647, 662, 751, 780, 828, 860, 872, 892, 898, 928, 937, 965, 978, 1018, 1032, 1063, 1082, 1099, 1120, 1135, 1151, 1158, 1188, 1208, 1233, 1263, 1268, 1292, 1314, 1325, 1328, 1331, 1352, 1353, 1373, 1412, 1422, 1437, 1450, 1476, 1497, 1515, 1522, 1654, 2708, 2951, 2952, 2977, 3037, 3053, 3056, 3068, 3087, 3103, 3109, 3411, 3508, 3530, 3598
Zero-point energy: 6.373 eV
Entropy at 298.15 K (vibrations below 60 cm^-1 counted as 60): 439.2 J/(mol K)
Rotational constants (GHz): 1.201, 0.672, 0.501

27
C7H15N3OS
H 1.2093 1.6278 2.2358
H 0.1846 -2.4123 -0.4281
H 1.7222 3.1413 1.8986
C 1.3898 1.9936 0.2388
C -0.3299 -1.4915 -0.1254
N 1.0899 2.4097 1.6053
N -0.7385 -0.6911 2.1098
H 2.4116 1.6098 0.1039
H -0.5917 1.2411 0.0688
C 0.7016 -0.4401 0.3360
C -1.1238 -1.7497 1.1749
H -3.1861 -2.4564 2.0195
H 1.7244 -0.7342 0.0921
H 0.4566 -1.1906 -2.5638
C -0.2873 -0.4391 -2.2629
H -0.0697 1.7195 -2.1795
H -1.2354 0.1581 1.8368
O 0.6333 -0.4682 1.7722
C 0.4081 0.9360 -0.2456
C 0.4196 0.8345 -1.7739
H 1.4511 0.8465 -2.1341
H -0.9040 -0.2275 -3.1341
H 1.2951 2.8708 -0.4047
H -1.7545 -1.6745 -1.5585
H -0.8211 -2.6996 1.6069
N -1.1470 -0.9505 -1.1984
S -2.9082 -1.7637 0.9098

**NC[C@H]1CCN[C@H]2[C@@H]1ON[C@@H]2S, C7H15N3OS**

Vibrational wavenumbers, cm⁻¹: 61, 79, 103, 144, 157, 198, 215, 237, 266, 299, 339, 367, 396, 436, 485, 545, 670, 721, 754, 782, 795, 846, 848, 868, 873, 887, 938, 963, 978, 996, 1016, 1065, 1081, 1083, 1102, 1115, 1120, 1135, 1183, 1200, 1232, 1241, 1256, 1280, 1311, 1337, 1338, 1347, 1370, 1377, 1388, 1418, 1420, 1434, 1462, 1479, 1497, 1512, 1530, 1660, 2716, 2968, 2986, 2993, 3023, 3030, 3058, 3066, 3089, 3092, 3118, 3421, 3500, 3529, 3588
Zero-point energy: 6.349 eV
Entropy at 298.15 K (vibrations below 60 cm^-1 counted as 60): 450.9 J/(mol K)
Rotational constants (GHz): 1.474, 0.532, 0.484

27
C7H15N3OS
H -2.4370 -1.4757 0.6167
N 0.0030 -1.2695 1.2893
H 1.4689 -2.5375 0.5573
H 1.9555 1.1676 -0.1969
H 1.0282 2.2096 -1.2634
H 2.0201 -0.8707 0.7049
H -0.1826 0.2901 -2.1775
C -0.5008 0.0966 1.2604
H -2.0661 -0.6297 2.6041
H 1.6027 -1.4461 -1.6741
C 1.1627 -1.5001 0.4303
O -2.0214 0.0273 -0.5404
H -3.7968 1.4479 2.0956
C -0.7479 0.5808 -0.1659
C 0.7641 -1.2449 -1.0102
H 2.0319 0.9994 -3.1102
H 0.2197 -1.5213 2.2445
N -2.6871 -0.4871 0.6363
H 3.2165 1.5388 -2.1435
N 2.4428 0.8902 -2.1914
C 0.3013 0.1973 -1.2000
H -0.0532 -1.9205 -1.2660
H 0.1202 0.8138 1.8113
C -1.9453 0.0511 1.7631
C 1.4519 1.2033 -1.1649
S -2.4950 1.7202 2.2285
H -0.8564 1.6689 -0.1379